**Calculated conformers of CC#CC1=C[C@H](Oc2ccccc2)C1 (gas phase, atoms numbered as in the SMILES, hydrogens last, ±0.4 kJ/mol)**

conformer: shape | relative energy (kJ/mol)
1: C5-C6-O7-C8 -174°; C6-O7-C8-C9 4° | 0.0
2: C5-C6-O7-C8 78°; C6-O7-C8-C9 178° | 1.0
3: C5-C6-O7-C8 76°; C6-O7-C8-C9 -179° | 1.1
4: C5-C6-O7-C8 75°; C6-O7-C8-C9 -107° | 11.3